## Bond dissociation enthalpies, calculated (gas phase, 298.15 K, machine-learned potential, ±0.4 kcal/mol)

### COC(=O)C=C=O

bond	radicals formed	bond dissociation enthalpy (kcal/mol)
C-O	methyl radical, [CH3] + [O]C(=O)C=C=O	89.0
C-O	methoxy radical, C[O] + O=[C]C=C=O	98.4
C-H	[CH2]OC(=O)C=C=O + hydrogen atom, [H]	99.5
C-C	CO[C]=O + [CH]=C=O	100.6
C-H	COC(=O)[C]=C=O + hydrogen atom, [H]	108.7

### COC=C=O

bond	radicals formed	bond dissociation enthalpy (kcal/mol)
C-O	methyl radical, [CH3] + [O]C=C=O	50.5
C-O	methoxy radical, C[O] + [CH]=C=O	78.1
C-H	CO[C]=C=O + hydrogen atom, [H]	91.8
C-H	[CH2]OC=C=O + hydrogen atom, [H]	97.5

### CP(C)C=C=O

bond	radicals formed	bond dissociation enthalpy (kcal/mol)
C-P	methyl radical, [CH3] + C[P]C=C=O	69.2
C-P	C[P]C + [CH]=C=O	81.5
C-H	CP(C)[C]=C=O + hydrogen atom, [H]	91.0
C-H	[CH2]P(C)C=C=O + hydrogen atom, [H]	97.4

### CS(=O)C=C=O

bond	radicals formed	bond dissociation enthalpy (kcal/mol)
C-S	methyl radical, [CH3] + O=C=C[S]=O	53.2
C-S	C[S]=O + [CH]=C=O	56.2
C-H	CS(=O)[C]=C=O + hydrogen atom, [H]	96.4
C-H	[CH2]S(=O)C=C=O + hydrogen atom, [H]	101.9

### CSC=C=O

bond	radicals formed	bond dissociation enthalpy (kcal/mol)
C-S	methyl radical, [CH3] + O=C=C[S]	60.6
C-S	C[S] + [CH]=C=O	76.6
C-H	CS[C]=C=O + hydrogen atom, [H]	87.7
C-H	[CH2]SC=C=O + hydrogen atom, [H]	95.1

### C[Si](C)(C)C=C=O

bond	radicals formed	bond dissociation enthalpy (kcal/mol)
C-Si	methyl radical, [CH3] + C[Si](C)C=C=O	90.8
C-H	C[Si](C)(C)[C]=C=O + hydrogen atom, [H]	100.4
C-H	[CH2][Si](C)(C)C=C=O + hydrogen atom, [H]	101.4
C-Si	C[Si](C)C + [CH]=C=O	103.8